Electron affinities of radicals (calculated, gas phase, 298.15 K, machine-learned potential, ±0.019 eV)

{"radical": "C=CC[CH]C(=O)S", "anion": "C=CC[CH-]C(=O)S", "electron_affinity_ev": 2.193}
{"radical": "[CH2]S(=O)(=O)C(C)(N)C#N", "anion": "[CH2-]S(=O)(=O)C(C)(N)C#N", "electron_affinity_ev": 2.903}
{"radical": "C=CCCC(=O)[S]", "anion": "C=CCCC(=O)[S-]", "electron_affinity_ev": 2.959}